Bonds broken and formed (calculated, isolated molecules, 298.15 K, bond dissociation enthalpies in kcal/mol, from a machine-learned potential, ±0.5 kcal/mol)

CC(C)(C)C1CC(=O)N(Br)C1 + chloromethane, CCl -> bromomethane, CBr + CC(C)(C)C1CC(=O)N(Cl)C1
Broken: Br-N in CC(C)(C)C1CC(=O)N(Br)C1 54.7, C-Cl in chloromethane, CCl 83.6
Formed: Br-C in bromomethane, CBr 70.2, N-Cl in CC(C)(C)C1CC(=O)N(Cl)C1 64.0
ΔH = 138.3 - 134.2 = 4.1 kcal/mol

CCCC(C#N)C1CCC1 + hydrogen fluoride, F -> CCCC(F)C1CCC1 + hydrogen cyanide, C#N
Broken: C-C in CCCC(C#N)C1CCC1 120.4, F-H in hydrogen fluoride, F 136.3
Formed: C-F in CCCC(F)C1CCC1 114.8, C-H in hydrogen cyanide, C#N 126.3
ΔH = 256.7 - 241.1 = 15.6 kcal/mol

CC(=O)CC1NC1C + methane, C -> 2-butanone, CCC(C)=O + CC1CN1
Broken: C-C in CC(=O)CC1NC1C 90.5, C-H in methane, C 104.7
Formed: C-C in 2-butanone, CCC(C)=O 84.6, C-H in CC1CN1 104.7
ΔH = 195.2 - 189.3 = 5.9 kcal/mol

COC(=O)c1cncnc1 + ammonia, N -> COC(N)=O + pyrimidine, c1cncnc1
Broken: C-C in COC(=O)c1cncnc1 107.7, N-H in ammonia, N 107.2
Formed: C-N in COC(N)=O 104.2, C-H in pyrimidine, c1cncnc1 114.1
ΔH = 214.9 - 218.3 = -3.4 kcal/mol